## Geometry, computed (gas phase, Å, at the energy minimum)

23
C10H9FN2O
H 1.7549 1.0462 -1.1128
C -2.0681 0.7806 -3.3091
C 1.4249 0.5052 1.6916
C -1.2194 -0.0051 -0.9465
H 0.0901 -2.7522 3.2847
C -1.0704 0.6096 -2.2062
H -0.7125 -2.0379 1.0381
H -2.5896 -0.1622 -3.4806
H -2.0956 -0.4772 -0.5388
H 2.6084 0.6855 3.4907
O -1.4600 1.1793 -4.5171
C 0.0037 -1.4334 1.5764
C 0.4487 -1.8433 2.8255
C 0.4842 -0.2575 0.9952
C 1.8869 0.1029 2.9383
F 1.8229 -1.4575 4.6877
H -0.5867 1.5159 -4.2917
C 0.0012 0.1587 -0.3210
C 1.3865 -1.0658 3.4816
N 0.1478 1.1130 -2.3563
H 1.7815 1.4367 1.2731
H -2.8164 1.5188 -3.0040
N 0.7771 0.8396 -1.1989
SMILES: OCc1cc(-c2ccc(F)cc2)[nH]n1